Geometry and vibrations (calculated, isolated molecules, Å, at the energy minimum):

C=CC[C@H]1COC(=O)[C@@H]1C1CCC1, C11H16O2

Harmonic vibrations (cm^-1): 53, 62, 65, 81, 117, 141, 173, 190, 250, 288, 322, 379, 411, 447, 521, 568, 608, 676, 698, 714, 786, 818, 880, 895, 916, 928, 938, 941, 950, 963, 998, 1017, 1033, 1062, 1075, 1102, 1114, 1120, 1161, 1171, 1203, 1206, 1223, 1238, 1253, 1258, 1261, 1272, 1285, 1288, 1300, 1316, 1332, 1362, 1377, 1406, 1418, 1461, 1482, 1490, 1492, 1518, 1526, 1695, 1842, 2998, 3022, 3030, 3041, 3043, 3047, 3064, 3069, 3079, 3108, 3128, 3138, 3140, 3145, 3146, 3237
Zero-point energy: 6.854 eV
Entropy at 298.15 K (vibrations below 60 cm^-1 counted as 60): 473.3 J/(mol K)
Rotational constants (GHz): 1.103, 0.559, 0.386

29
C11H16O2
C 2.079 3.100 1.942
H 2.447 -0.265 1.514
H -3.292 -1.001 -2.335
H -4.083 -1.350 -0.788
C -1.969 -2.143 -1.019
H -2.282 0.953 -1.121
C -3.128 -1.154 -1.270
O 0.978 -3.110 -0.786
C -1.011 -0.932 -0.989
C 2.368 -0.218 0.425
H -0.652 -0.725 -2.001
C 1.012 0.334 -0.005
H -1.773 -2.924 -1.747
C 0.506 1.450 0.903
H -0.204 -1.148 0.981
H -0.494 1.744 0.577
H 2.731 3.958 1.869
H 1.980 2.631 2.913
C 1.179 -2.011 -0.359
C -2.237 -0.041 -0.679
H 1.097 0.710 -1.029
C 0.159 -0.931 -0.032
H -2.043 -2.594 -0.029
H 3.217 0.332 0.032
O 2.430 -1.553 -0.100
C 1.415 2.640 0.884
H -2.385 0.042 0.400
H 0.417 1.071 1.924
H 1.538 3.136 -0.074

N=C(CC1CC1)OCC=O, C7H11NO2

Harmonic vibrations (cm^-1): 42, 52, 68, 112, 156, 192, 282, 299, 354, 385, 409, 557, 568, 675, 753, 785, 822, 845, 874, 905, 918, 972, 1010, 1049, 1056, 1065, 1082, 1105, 1136, 1145, 1163, 1205, 1228, 1271, 1290, 1298, 1352, 1404, 1415, 1444, 1468, 1470, 1478, 1521, 1712, 1793, 2948, 3040, 3079, 3086, 3141, 3144, 3151, 3162, 3231, 3245, 3527
Zero-point energy: 4.770 eV
Entropy at 298.15 K (vibrations below 60 cm^-1 counted as 60): 425.1 J/(mol K)
Rotational constants (GHz): 3.826, 0.568, 0.529

21
C7H11NO2
C 0.332 0.573 0.382
H 2.052 1.835 1.857
H 0.243 0.144 -2.459
N 1.432 -0.055 0.347
O 0.064 1.428 1.395
C 1.317 0.322 3.165
H 0.575 -0.479 3.005
O 2.202 0.221 3.974
C 1.114 1.575 2.343
C -0.823 0.516 -0.580
H -1.112 1.541 -0.818
H -2.645 -0.873 -2.096
C -0.636 -1.770 -1.793
H -1.644 -0.984 -3.612
H -0.934 -2.222 -0.858
C -1.662 -0.958 -2.534
H 1.460 -0.657 -0.469
H 0.801 2.381 3.003
C -0.532 -0.269 -1.827
H 0.068 -2.346 -2.374
H -1.672 0.077 -0.050

CO[C@H]1C[C@H]2CNC[C@]2(F)[C@@](CN)(NC(C)=O)C1, C12H22FN3O2

Harmonic vibrations (cm^-1): 45, 54, 62, 68, 84, 90, 115, 153, 176, 183, 197, 226, 241, 260, 282, 302, 324, 335, 352, 366, 381, 390, 430, 461, 502, 514, 544, 552, 597, 638, 646, 666, 712, 744, 789, 816, 879, 889, 900, 921, 936, 976, 985, 995, 1015, 1020, 1037, 1060, 1069, 1090, 1095, 1117, 1124, 1139, 1142, 1155, 1163, 1184, 1188, 1214, 1216, 1231, 1249, 1265, 1276, 1291, 1296, 1312, 1335, 1348, 1354, 1367, 1384, 1388, 1407, 1408, 1423, 1443, 1459, 1480, 1481, 1484, 1496, 1501, 1502, 1504, 1509, 1517, 1518, 1548, 1648, 1738, 2991, 3007, 3008, 3027, 3055, 3057, 3057, 3060, 3060, 3068, 3084, 3102, 3106, 3118, 3133, 3136, 3139, 3152, 3496, 3560, 3587, 3624
Zero-point energy: 9.522 eV
Entropy at 298.15 K (vibrations below 60 cm^-1 counted as 60): 575.2 J/(mol K)
Rotational constants (GHz): 0.468, 0.404, 0.274

40
C12H22FN3O2
H -1.875 3.338 -0.215
H 2.207 -0.608 -4.493
C 1.131 -0.421 1.319
C 0.908 0.558 -1.727
H -1.837 -4.200 2.195
C -0.961 3.274 0.376
H -2.066 -1.164 0.719
H 0.824 -0.819 2.292
H 2.054 -2.122 0.758
H 0.685 2.672 -2.027
H 0.746 -1.529 -1.178
C -2.031 -3.602 1.308
H -2.146 -4.282 0.467
H -0.470 1.201 2.679
N -1.102 -1.410 0.870
C -0.108 2.101 -0.097
H 1.852 -1.599 -3.066
H -0.777 -0.737 -1.598
H 0.862 2.188 0.402
H -2.176 1.073 2.244
C -1.215 1.485 1.936
H -0.612 3.389 2.383
N 2.255 -1.129 0.726
C -0.133 -0.403 0.421
H 1.893 0.665 -1.256
H 3.084 -0.964 1.281
C 0.172 -0.612 -1.074
O 0.300 -3.192 1.024
F -2.075 0.806 -0.137
H -0.825 1.764 -2.103
H -0.447 4.231 0.317
N -1.292 2.954 1.778
C 2.099 -0.593 -3.412
O 1.080 0.338 -3.116
C -0.830 -2.725 1.049
H 3.047 -0.293 -2.956
C 0.125 1.854 -1.574
C -0.846 0.946 0.559
H 1.453 0.607 1.484
H -2.952 -3.040 1.443

CO[C@H]1C[C@@H]2CNC[C@]2(F)[C@](CN)(NC(C)=O)C1, C12H22FN3O2

Harmonic vibrations (cm^-1): 42, 63, 70, 79, 90, 100, 121, 136, 162, 183, 197, 213, 250, 276, 280, 297, 311, 317, 340, 375, 378, 405, 415, 487, 505, 510, 564, 586, 608, 637, 673, 742, 757, 791, 825, 831, 857, 878, 893, 910, 934, 939, 964, 975, 1003, 1018, 1029, 1041, 1059, 1060, 1088, 1098, 1111, 1139, 1143, 1153, 1173, 1180, 1188, 1190, 1207, 1226, 1242, 1249, 1289, 1290, 1311, 1325, 1336, 1352, 1356, 1371, 1387, 1396, 1400, 1406, 1412, 1428, 1447, 1479, 1481, 1485, 1495, 1496, 1505, 1507, 1517, 1518, 1528, 1551, 1649, 1731, 2992, 3000, 3028, 3051, 3053, 3056, 3056, 3062, 3071, 3074, 3092, 3106, 3114, 3118, 3124, 3135, 3142, 3145, 3526, 3534, 3582, 3615
Zero-point energy: 9.527 eV
Entropy at 298.15 K (vibrations below 60 cm^-1 counted as 60): 570.8 J/(mol K)
Rotational constants (GHz): 0.497, 0.399, 0.322

40
C12H22FN3O2
H 1.483 -1.257 0.282
C -0.023 1.142 0.258
C 0.461 1.640 -1.101
H -0.368 1.714 -1.804
C 0.163 -1.166 2.627
H 1.907 -1.358 -2.059
H -1.773 0.034 -1.373
H -0.946 -1.999 -3.984
H 2.424 0.764 -1.016
H 1.753 3.351 -1.470
C 0.611 -1.212 -0.367
H -0.098 -0.937 4.721
H -0.555 -2.744 -2.425
N -2.955 -0.143 0.414
H 0.719 -2.516 -3.641
C 1.027 3.008 -0.732
H -0.179 -2.598 4.156
C -0.456 -0.330 0.304
O 0.059 -0.776 -2.735
N -0.714 -0.774 1.670
C -0.483 -1.578 3.931
H -3.803 -0.524 0.021
C -1.812 -0.505 -0.429
H -1.911 -1.565 -0.663
N 1.677 2.784 0.572
C 1.096 1.579 1.191
H -3.055 0.861 0.457
C -0.187 -2.079 -3.211
H 1.555 3.585 1.170
H -1.697 -0.737 1.903
H 1.835 1.056 -2.650
C 1.072 -0.723 -1.736
H 0.694 1.773 2.185
O 1.378 -1.201 2.494
H 1.839 0.791 1.288
H -1.569 -1.519 3.914
C 1.541 0.716 -1.657
H 0.220 3.741 -0.673
H 0.220 -2.230 -0.422
F -1.151 1.932 0.590

CC(C)(C)/C(=C\C(F)F)C1CC1, C10H16F2

Harmonic vibrations (cm^-1): 30, 74, 88, 114, 143, 185, 204, 224, 244, 284, 290, 332, 352, 380, 403, 410, 489, 507, 546, 587, 669, 721, 790, 838, 850, 877, 908, 940, 948, 953, 962, 1022, 1050, 1053, 1060, 1074, 1088, 1113, 1141, 1161, 1178, 1205, 1234, 1245, 1252, 1268, 1340, 1388, 1401, 1412, 1415, 1421, 1438, 1471, 1488, 1491, 1493, 1512, 1515, 1518, 1526, 1705, 3033, 3036, 3041, 3105, 3105, 3111, 3124, 3128, 3142, 3145, 3156, 3160, 3165, 3182, 3231, 3248
Zero-point energy: 6.580 eV
Entropy at 298.15 K (vibrations below 60 cm^-1 counted as 60): 470.1 J/(mol K)
Rotational constants (GHz): 1.086, 0.702, 0.518

28
C10H16F2
H 2.481 -0.061 -1.593
H 0.722 -2.471 0.568
H 2.103 0.913 -0.169
H 0.875 0.217 3.357
H -0.686 1.205 -2.393
C -1.152 0.788 2.608
C 0.642 -0.631 -0.606
H -0.560 -1.210 1.948
H -2.199 1.255 0.279
F -2.588 0.637 -2.386
H 1.814 -1.207 1.149
C 0.347 0.690 2.543
H 1.239 1.189 -1.677
C 1.672 0.419 -1.041
H -1.603 1.688 2.222
H -0.356 -0.753 -2.570
C -1.424 0.851 -0.360
C 1.380 -1.659 0.259
C -0.514 -0.172 1.651
H 0.866 1.512 2.072
H -1.647 0.367 3.469
C -1.567 1.303 -1.768
H 2.189 -2.095 -0.328
F -1.919 2.621 -1.771
C -0.489 0.053 0.176
H -0.648 -2.122 -1.512
H 0.919 -1.932 -2.304
C 0.101 -1.394 -1.822

Nc1cc(C=O)oc1C(=O)O, C6H5NO4

Harmonic vibrations (cm^-1): 88, 97, 131, 192, 202, 203, 324, 359, 381, 402, 494, 551, 563, 580, 636, 677, 693, 737, 781, 804, 839, 1000, 1005, 1055, 1138, 1185, 1245, 1251, 1298, 1410, 1426, 1518, 1582, 1619, 1677, 1746, 1761, 2982, 3267, 3562, 3696, 3777
Zero-point energy: 3.033 eV
Entropy at 298.15 K (vibrations below 60 cm^-1 counted as 60): 405.6 J/(mol K)
Rotational constants (GHz): 2.245, 0.736, 0.554

16
C6H5NO4
H 0.141 3.018 -2.347
C -0.037 -1.196 0.974
O -1.112 0.091 -0.525
O 1.744 2.168 -0.971
H 2.632 -0.697 1.369
O -2.671 -2.691 0.953
H -3.236 -1.285 -0.391
C 0.852 -0.163 0.563
O -0.296 2.271 -1.919
H 2.636 0.751 0.472
C -2.470 -1.707 0.278
N 2.113 0.089 1.023
C -1.196 -0.988 0.284
C 0.615 1.735 -1.092
H 0.138 -1.985 1.684
C 0.148 0.589 -0.354